**Electron affinities of radicals (computed, gas phase, 298.15 K, ±1.8 kJ/mol)**

| radical | anion | electron affinity (kJ/mol) |
| --- | --- | --- |
| [CH2]S(=O)C1CC1N | [CH2-]S(=O)C1CC1N | 178.7 |
| CS(=O)[C]1CC1N | CS(=O)[C-]1CC1N | 185.2 |
| [CH2]S(=O)C1CC1c1ccc(C(F)(F)F)cc1 | [CH2-]S(=O)C1CC1c1ccc(C(F)(F)F)cc1 | 210.8 |
| CS(=O)[C]1CC1c1ccc(C(F)(F)F)cc1 | CS(=O)[C-]1CC1c1ccc(C(F)(F)F)cc1 | 238.1 |
| CSC1C[C]1C=O | CSC1C[C-]1C=O | 208.0 |